Tautomers (calculated, isolated molecules, 298.15 K, ±1.9 kJ/mol)

tautomer A	tautomer B	ΔH (A to B) (kJ/mol)	ΔG (A to B) (kJ/mol)
COc1ccc(C=NC(O)=CC(F)F)cc1	COc1ccc(C=NC(=O)CC(F)F)cc1	-55	-56
CC(C)(C)C1CCCC(=C(O)O)N1	CC(C)(C)C1CCCC(C(=O)O)N1	-89	-86
COC(O)=Cc1ccco1	COC(=O)Cc1ccco1	-75	-79
C=C(O)CCPc1ccc(C)cc1	CC(=O)CCPc1ccc(C)cc1	-49	-52
CC(O)=CCPc1ccc(C)cc1	CC(=O)CCPc1ccc(C)cc1	-36	-38
C#CCN=C(O)OCCO	C#CCNC(=O)OCCO	-77	-78
COC(O)=CSC=[N+]([O-])O	COC(=O)CSC[N+](=O)[O-]	-143	-142
COC(=O)CSC=[N+]([O-])O	COC(=O)CSC[N+](=O)[O-]	-49	-48
COC(O)=CSC[N+](=O)[O-]	COC(=O)CSC[N+](=O)[O-]	-95	-95